# Reaction energies (calculated, gas phase, 298.15 K, from a machine-learned potential, ±3 kJ/mol)

reaction: type; ΔH (kJ/mol)
CCCC(O)CC(=O)OC + chlorine (ClCl) -> CCCC(O)(Cl)CC(=O)OC + hydrogen chloride (Cl): chlorination of a saturated carbon; -145.6
CCCC(O)CC(C)=O + chlorine (ClCl) -> CC(=O)CC(O)CCCCl + hydrogen chloride (Cl): chlorination of a saturated carbon; -118.8
CCCC(O)CC(C)C + chlorine (ClCl) -> CCCC(O)CC(C)CCl + hydrogen chloride (Cl): chlorination of a saturated carbon; -118.8
CCCC(O)CC=[N+]=[N-] -> CCCC(=O)CC=[N+]=[N-] + hydrogen ([H][H]): loss of hydrogen from the alcohol; 63.6
CCCC(O)CCN -> CCCC=CCN + water (O): loss of water; 56.5
CCCC(O)COC(C)=O -> CCCC(=O)COC(C)=O + hydrogen ([H][H]): loss of hydrogen from the alcohol; 66.5
CCCC(O)COS(C)(=O)=O + water (O) -> CCCC(O)CO + CS(=O)(=O)O: hydrolysis of the sulfonate or sulfate; 19.3
CCCC(O)CS + methane (C) -> butane (CCCC) + OCCS: exchange of groups with methane; 28.3